Calculated enthalpies of isomers (isolated molecules, 298.15 K, ±0.3 kcal/mol)

C14H25N5OSi

isomer: relative enthalpy (kcal/mol)
C[Si](C)(C)c1nc(NNCCO)nc2c1[C@H]1CNCC[C@@H]21: 0.0
C[Si](C)(C)c1nc(NNCCO)nc2c1[C@H]1CNCC[C@H]21: 13.6

C7H7NO2S

CC(=O)c1ccc(C(N)=O)s1: 0.0
CSc1cccc([N+](=O)[O-])c1: 74.0

C10H14ClF2N5O5

CC(C)(C(=O)O)[C@](O)(CCl)C(F)(F)n1cnnc1N(O)/C=N/O: 0.0
CC(C)(C(=O)O)[C@](O)(CCl)C(F)(F)n1cnnc1N(O)/C=N\O: 2.4